Geometry of O=C(/C=C\[C@@H](O)CCO)C1CC1, C9H14O3, computed (isolated molecules, Å, at the energy minimum):

Rotational constants (GHz): 1.998, 0.422, 0.377

26
C9H14O3
H 4.11 2.42 -0.43
C -1.27 -0.62 0.40
C 2.25 2.03 -0.92
H 3.59 -0.25 -0.65
C 1.67 -0.40 -0.53
C 0.69 -1.48 -0.89
H 0.44 1.09 -1.48
H 1.50 -0.08 0.50
H -3.33 1.00 0.91
H 1.10 -2.25 -1.53
H -1.17 -2.43 -0.82
H 1.84 0.57 -2.44
H 2.10 2.88 -1.58
O 3.64 1.70 -0.86
H -2.12 0.03 2.84
O 2.96 -0.98 -0.68
O -0.80 0.48 0.67
C 1.50 0.82 -1.44
H -3.40 -1.27 3.02
C -0.59 -1.58 -0.50
H -2.90 -2.05 0.70
H -4.63 -0.28 1.06
C -3.61 0.00 1.22
H 1.88 2.29 0.07
C -2.56 -1.07 0.98
C -2.88 -0.58 2.38